Calculated electron affinities of radicals (isolated molecules, 298.15 K, ±0.5 kcal/mol)

radical: anion; electron affinity (kcal/mol)
C#CCOC(=O)[C](N)N: C#CCOC(=O)[C-](N)N; 19.9
[NH]Cc1ccnnn1: [NH-]Cc1ccnnn1; 37.1
C#CCOC(=O)C([NH])N: C#CCOC(=O)C([NH-])N; 38.6
CC(=O)N[CH]S(=O)(=O)O: CC(=O)N[CH-]S(=O)(=O)O; 54.9
[C]#CCOC(=O)C(N)N: [C-]#CCOC(=O)C(N)N; 79.4
CC(=O)NCS([O])(=O)=O: CC(=O)NCS(=O)(=O)[O-]; 113.2